Reaction thermochemistry (calculated, isolated molecules, 298.15 K, ±3 kJ/mol):

reaction	type	reaction enthalpy (kJ/mol)	ΔG (kJ/mol)
CS(=O)(=O)C1CCCCC1N + ClCl (chlorine) ⇌ CS(=O)(=O)C1CC(Cl)CCC1N + Cl (hydrogen chloride)	chlorination of a saturated carbon	-129	-127
CS(=O)(=O)C1CCCCC1N + ClCl (chlorine) ⇌ CS(=O)(=O)C1CCC(Cl)CC1N + Cl (hydrogen chloride)	chlorination of a saturated carbon	-131	-129
CC(=O)ONC(=O)N[N+](=O)[O-] + O (water) ⇌ CC(=O)ONC(=O)O + N[N+](=O)[O-]	hydrolysis of the C(=O)-N bond	-20	-26
CC(=O)ONC(=O)N[N+](=O)[O-] + C (methane) ⇌ CC (ethane) + O=CONC(=O)N[N+](=O)[O-]	exchange of groups with methane	48	47
CC(=O)ONC(=O)N[N+](=O)[O-] + ClCl (chlorine) ⇌ O=C(NOC(=O)CCl)N[N+](=O)[O-] + Cl (hydrogen chloride)	chlorination of a saturated carbon	-90	-86
CC(=O)ONC(=O)N[N+](=O)[O-] + O (water) ⇌ CC(=O)ON + O=C(O)N[N+](=O)[O-]	hydrolysis of the C(=O)-N bond	2	-7
CCC=Cc1cccc(C(C)C)c1 + BrBr (bromine) ⇌ CCC(Br)C(Br)c1cccc(C(C)C)c1	addition of bromine to the C=C bond	-113	-61
CCC=Cc1cccc(C(C)C)c1 + [H][H] (hydrogen) ⇌ CCCCc1cccc(C(C)C)c1	hydrogenation of the C=C bond	-110	-72
CCC=Cc1cccc(C(C)C)c1 + C=CC=C (1,3-butadiene) ⇌ CCC1CC=CCC1c1cccc(C(C)C)c1	Diels-Alder reaction with 1,3-butadiene	-154	-90
CCC=Cc1cccc(C(C)C)c1 + Cl (hydrogen chloride) ⇌ CCC(Cl)Cc1cccc(C(C)C)c1	addition of hydrogen chloride to the C=C bond	-60	-12
CCC=Cc1cccc(C(C)C)c1 + ClCl (chlorine) ⇌ CCC=Cc1cc(Cl)cc(C(C)C)c1 + Cl (hydrogen chloride)	chlorination of the aromatic ring	-125	-123
CCC=Cc1cccc(C(C)C)c1 + ClCl (chlorine) ⇌ CCC=Cc1cccc(C(C)C)c1Cl + Cl (hydrogen chloride)	chlorination of the aromatic ring	-120	-115
CCC=Cc1cccc(C(C)C)c1 + Br (hydrogen bromide) ⇌ CCCC(Br)c1cccc(C(C)C)c1	addition of hydrogen bromide to the C=C bond	-62	-15
CCC=Cc1cccc(C(C)C)c1 + O (water) ⇌ CCC(O)Cc1cccc(C(C)C)c1	addition of water to the C=C bond	-38	12
CS(=O)(=O)C(CCl)=NO + ClCl (chlorine) ⇌ O=S(=O)(CCl)C(CCl)=NO + Cl (hydrogen chloride)	chlorination of a saturated carbon	-91	-89
CS(=O)(=O)C(CCl)=NO + C (methane) ⇌ CC(=NO)S(C)(=O)=O + CCl (chloromethane)	exchange of groups with methane	-9	-18
CS(=O)(=O)C(CCl)=NO + ClCl (chlorine) ⇌ CS(=O)(=O)C(=NO)C(Cl)Cl + Cl (hydrogen chloride)	chlorination of a saturated carbon	-90	-87
CS(=O)(=O)C(CCl)=NO + O (water) ⇌ CS(=O)(=O)C(CO)=NO + Cl (hydrogen chloride)	exchange of chlorine for hydroxyl	11	14
CS(=O)(=O)C(CCl)=NO + [H][H] (hydrogen) ⇌ CS(=O)(=O)C(CCl)NO	hydrogenation of the C=N bond	-91	-55
CS(=O)(=O)C(CCl)=NO + C (methane) ⇌ CCCl (chloroethane) + CS(=O)(=O)C=NO	exchange of groups with methane	14	3
NC(O)C=CC(=O)C=O + O (water) ⇌ NC(O)CC(O)C(=O)C=O	addition of water to the C=C bond	-54	-7
NC(O)C=CC(=O)C=O + O (water) ⇌ NC(O)C=CC(O)(O)C=O	hydration of the carbonyl group	-25	20
NC(O)C=CC(=O)C=O + Cl (hydrogen chloride) ⇌ NC(O)CC(Cl)C(=O)C=O	addition of hydrogen chloride to the C=C bond	-55	-10
NC(O)C=CC(=O)C=O + [H][H] (hydrogen) ⇌ NC(O)C=CC(O)C=O	hydrogenation of the C=O bond	-76	-41
NC(O)C=CC(=O)C=O + BrBr (bromine) ⇌ NC(O)C(Br)C(Br)C(=O)C=O	addition of bromine to the C=C bond	-113	-65
NC(O)C=CC(=O)C=O + C#N (hydrogen cyanide) ⇌ N#CC(O)(C=O)C=CC(N)O	addition of hydrogen cyanide to the carbonyl group	-46	-1
NC(O)C=CC(=O)C=O + O (water) ⇌ NC(O)C(O)CC(=O)C=O	addition of water to the C=C bond	-54	-5
NC(O)C=CC(=O)C=O + C=CC=C (1,3-butadiene) ⇌ NC(O)C1CC=CCC1C(=O)C=O	Diels-Alder reaction with 1,3-butadiene	-169	-106
C=CC1CCN(C(C)(C)C)CC1 + O (water) ⇌ CC(C)(C)N1CCC(CCO)CC1	addition of water to the C=C bond	-19	30
C=CC1CCN(C(C)(C)C)CC1 + O (water) ⇌ CC(O)C1CCN(C(C)(C)C)CC1	addition of water to the C=C bond	-49	-1
C=CC1CCN(C(C)(C)C)CC1 + Cl (hydrogen chloride) ⇌ CC(Cl)C1CCN(C(C)(C)C)CC1	addition of hydrogen chloride to the C=C bond	-73	-27
C=CC1CCN(C(C)(C)C)CC1 + ClCl (chlorine) ⇌ C=CC1CCN(C(C)(C)C)CC1Cl + Cl (hydrogen chloride)	chlorination of a saturated carbon	-133	-130
C=CC1CCN(C(C)(C)C)CC1 + C (methane) ⇌ C=CC1CCN(C(C)C)CC1 + CC (ethane)	exchange of groups with methane	16	11
C=CC1CCN(C(C)(C)C)CC1 + Br (hydrogen bromide) ⇌ CC(Br)C1CCN(C(C)(C)C)CC1	addition of hydrogen bromide to the C=C bond	-81	-34
C=CC1CCN(C(C)(C)C)CC1 + BrBr (bromine) ⇌ CC(C)(C)N1CCC(C(Br)CBr)CC1	addition of bromine to the C=C bond	-125	-74
C=CCC#CCCF + C=CC=C (1,3-butadiene) ⇌ FCCC#CCC1CC=CCC1	Diels-Alder reaction with 1,3-butadiene	-170	-107
C=CCC#CCCF + Br (hydrogen bromide) ⇌ FCCC#CCCCBr	addition of hydrogen bromide to the C=C bond	-75	-29
C=CCC#CCCF + Cl (hydrogen chloride) ⇌ CC(Cl)CC#CCCF	addition of hydrogen chloride to the C=C bond	-75	-30
C=CCC#CCCF + O (water) ⇌ CC(O)CC#CCCF	addition of water to the C=C bond	-59	-12
C=CCC#CCCF + [H][H] (hydrogen) ⇌ CCCC#CCCF	hydrogenation of the C=C bond	-129	-93
C=CCC#CCCF + BrBr (bromine) ⇌ FCCC#CCC(Br)CBr	addition of bromine to the C=C bond	-125	-73
C=CCC#CCCF + C (methane) ⇌ C#CCC=C (allylacetylene) + CCCF	exchange of groups with methane	24	19
C=CCC#CCCF + O (water) ⇌ OCCCC#CCCF	addition of water to the C=C bond	-37	10